**Computed electron affinities of radicals (gas phase, 298.15 K, from a machine-learned potential, ±2 kJ/mol)**

radical	anion	electron affinity (kJ/mol)
C#CCNS(=O)(=O)[CH]C	C#CCNS(=O)(=O)[CH-]C	195.0
C#CC[N]S(=O)(=O)CC	C#CC[N-]S(=O)(=O)CC	303.8
C#CCNS(=O)(=O)[CH]C#N	C#CCNS(=O)(=O)[CH-]C#N	312.6
[C]#CCNS(=O)(=O)CC	[C-]#CCNS(=O)(=O)CC	357.3
C#CC[N]S(=O)(=O)CC#N	C#CC[N-]S(=O)(=O)CC#N	366.0
[C]#CCNS(=O)(=O)CC#N	[C-]#CCNS(=O)(=O)CC#N	382.5